Conformers (calculated, gas phase, atoms numbered as in the SMILES, hydrogens last, ±0.1 kcal/mol)

**C[S@](=O)[C@@H](O)CC(=O)CC(F)F**

| conformer | shape | ΔE (kcal/mol) |
| --- | --- | --- |
| 1 | C1-S2-C4-O5 40°; S2-C4-O5-H17 87°; S2-C4-C6-C7 -73°; C4-C6-C7-O8 -47°; C6-C7-C9-C10 -67°; hydrogen bond O5-H···O8 1.84 Å | 0.00 |
| 2 | C1-S2-C4-O5 34°; S2-C4-O5-H17 88°; S2-C4-C6-C7 -74°; C4-C6-C7-O8 -48°; C6-C7-C9-C10 172°; hydrogen bond O5-H···O8 1.83 Å | 0.06 |
| 3 | C1-S2-C4-O5 79°; S2-C4-O5-H17 29°; S2-C4-C6-C7 74°; C4-C6-C7-O8 1°; C6-C7-C9-C10 -112°; hydrogen bond O5-H···O3 1.90 Å | 0.36 |
| 4 | C1-S2-C4-O5 -4°; S2-C4-O5-H17 80°; S2-C4-C6-C7 -65°; C4-C6-C7-O8 -38°; C6-C7-C9-C10 -33°; hydrogen bond O5-H···O8 1.88 Å | 1.15 |
| 5 | C1-S2-C4-O5 76°; S2-C4-O5-H17 32°; S2-C4-C6-C7 72°; C4-C6-C7-O8 10°; C6-C7-C9-C10 -53°; hydrogen bond O5-H···O3 1.93 Å | 1.43 |

**C[S@](=O)[C@H](O)CC(=O)CC1CCC1**

| conformer | shape | ΔE (kcal/mol) |
| --- | --- | --- |
| 1 | C1-S2-C4-O5 -67°; S2-C4-O5-H18 -77°; S2-C4-C6-C7 70°; C4-C6-C7-O8 20°; C6-C7-C9-C10 83°; hydrogen bond O5-H···O8 1.90 Å | 0.00 |
| 2 | C1-S2-C4-O5 -67°; S2-C4-O5-H18 -82°; S2-C4-C6-C7 66°; C4-C6-C7-O8 36°; C6-C7-C9-C10 76°; hydrogen bond O5-H···O8 1.89 Å | 0.20 |
| 3 | C1-S2-C4-O5 -71°; S2-C4-O5-H18 -81°; S2-C4-C6-C7 64°; C4-C6-C7-O8 39°; C6-C7-C9-C10 -178°; hydrogen bond O5-H···O8 1.91 Å | 0.32 |
| 4 | C1-S2-C4-O5 -69°; S2-C4-O5-H18 -81°; S2-C4-C6-C7 65°; C4-C6-C7-O8 39°; C6-C7-C9-C10 -174°; hydrogen bond O5-H···O8 1.90 Å | 0.38 |
| 5 | C1-S2-C4-O5 -68°; S2-C4-O5-H18 -80°; S2-C4-C6-C7 67°; C4-C6-C7-O8 32°; C6-C7-C9-C10 -57°; hydrogen bond O5-H···O8 1.89 Å | 0.98 |

**C[S@](=O)[C@@H](O)CC(=O)CC1CCC1**

| conformer | shape | ΔE (kcal/mol) |
| --- | --- | --- |
| 1 | C1-S2-C4-O5 79°; S2-C4-O5-H18 29°; S2-C4-C6-C7 71°; C4-C6-C7-O8 6°; C6-C7-C9-C10 -174°; hydrogen bond O5-H···O3 1.89 Å | 0.00 |
| 2 | C1-S2-C4-O5 38°; S2-C4-O5-H18 89°; S2-C4-C6-C7 -74°; C4-C6-C7-O8 -49°; C6-C7-C9-C10 178°; hydrogen bond O5-H···O8 1.82 Å | 0.39 |
| 3 | C1-S2-C4-O5 81°; S2-C4-O5-H18 27°; S2-C4-C6-C7 73°; C4-C6-C7-O8 -1°; C6-C7-C9-C10 -91°; hydrogen bond O5-H···O3 1.87 Å | 0.56 |
| 4 | C1-S2-C4-O5 78°; S2-C4-O5-H18 30°; S2-C4-C6-C7 72°; C4-C6-C7-O8 8°; C6-C7-C9-C10 178°; hydrogen bond O5-H···O3 1.91 Å | 0.76 |
| 5 | C1-S2-C4-O5 76°; S2-C4-O5-H18 32°; S2-C4-C6-C7 72°; C4-C6-C7-O8 11°; C6-C7-C9-C10 -66°; hydrogen bond O5-H···O3 1.93 Å | 1.29 |

**C[S@](=O)[C@@H](O)CC(=O)CF**

| conformer | shape | ΔE (kcal/mol) |
| --- | --- | --- |
| 1 | C1-S2-C4-O5 79°; S2-C4-O5-H15 29°; S2-C4-C6-C7 73°; C4-C6-C7-O8 3°; C6-C7-C9-F10 -6°; hydrogen bond O5-H···O3 1.90 Å | 0.00 |
| 2 | C1-S2-C4-O5 36°; S2-C4-O5-H15 87°; S2-C4-C6-C7 -73°; C4-C6-C7-O8 -50°; C6-C7-C9-F10 14°; hydrogen bond O5-H···O8 1.85 Å | 0.27 |
| 3 | C1-S2-C4-O5 72°; S2-C4-O5-H15 37°; S2-C4-C6-C7 -176°; C4-C6-C7-O8 -85°; C6-C7-C9-F10 18°; hydrogen bond O5-H···O3 2.01 Å | 1.47 |
| 4 | C1-S2-C4-O5 78°; S2-C4-O5-H15 29°; S2-C4-C6-C7 73°; C4-C6-C7-O8 4°; C6-C7-C9-F10 -179°; hydrogen bond O5-H···O3 1.90 Å | 1.77 |

**C[S@](=O)[C@H](O)CC(=O)CS(C)(=O)=O**

| conformer | shape | ΔE (kcal/mol) |
| --- | --- | --- |
| 1 | C1-S2-C4-O5 -66°; S2-C4-O5-H18 -90°; S2-C4-C6-C7 -175°; C4-C6-C7-O8 49°; C6-C7-C9-S10 79°; hydrogen bond O5-H···O12 1.94 Å | 0.00 |
| 2 | C1-S2-C4-O5 -85°; S2-C4-O5-H18 -75°; S2-C4-C6-C7 56°; C4-C6-C7-O8 42°; C6-C7-C9-S10 -64°; hydrogen bond O5-H···O8 2.05 Å | 2.29 |
| 3 | C1-S2-C4-O5 -61°; S2-C4-O5-H18 -139°; S2-C4-C6-C7 58°; C4-C6-C7-O8 -154°; C6-C7-C9-S10 81°; hydrogen bond O5-H···O12 1.88 Å | 2.86 |
| 4 | C1-S2-C4-O5 -176°; S2-C4-O5-H18 -142°; S2-C4-C6-C7 48°; C4-C6-C7-O8 -129°; C6-C7-C9-S10 64°; hydrogen bond O5-H···O13 1.83 Å | 2.97 |

**C[S@](=O)[C@@H](O)CC(=O)Cc1ccc(Cl)cc1**

| conformer | shape | ΔE (kcal/mol) |
| --- | --- | --- |
| 1 | C1-S2-C4-O5 36°; S2-C4-O5-H21 89°; S2-C4-C6-C7 -73°; C4-C6-C7-O8 -51°; C6-C7-C9-C10 -171°; hydrogen bond O5-H···O8 1.82 Å | 0.00 |
| 2 | C1-S2-C4-O5 39°; S2-C4-O5-H21 91°; S2-C4-C6-C7 -73°; C4-C6-C7-O8 -54°; C6-C7-C9-C10 3°; hydrogen bond O5-H···O8 1.84 Å | 0.22 |
| 3 | C1-S2-C4-O5 80°; S2-C4-O5-H21 28°; S2-C4-C6-C7 72°; C4-C6-C7-O8 3°; C6-C7-C9-C10 -67°; hydrogen bond O5-H···O3 1.89 Å | 0.37 |
| 4 | C1-S2-C4-O5 78°; S2-C4-O5-H21 30°; S2-C4-C6-C7 72°; C4-C6-C7-O8 8°; C6-C7-C9-C10 -56°; hydrogen bond O5-H···O3 1.91 Å | 0.42 |
| 5 | C1-S2-C4-O5 73°; S2-C4-O5-H21 36°; S2-C4-C6-C7 -171°; C4-C6-C7-O8 144°; C6-C7-C9-C10 -56°; hydrogen bond O5-H···O3 2.00 Å | 2.00 |